Molecules relaxed and distorted: computed positions (Å); atoms in the order of the SMILES, hydrogens last

CC(C)COC(=N)Cc1ccc([N+](=O)[O-])cc1

0.519 eV higher:
C1: at (-1.443, -2.483, -3.334)
C2: at (-2.381, -2.363, -2.140)
C3: at (-3.836, -2.322, -2.588)
C4: at (-2.082, -1.121, -1.329)
O5: at (-0.749, -1.238, -0.811)
C6: at (-0.313, -0.200, -0.078)
N7: at (-1.036, 0.820, 0.133)
C8: at (1.095, -0.481, 0.398)
C9: at (1.673, 0.621, 1.236)
C10: at (1.499, 0.624, 2.620)
C11: at (2.003, 1.654, 3.401)
C12: at (2.681, 2.685, 2.772)
N13: at (3.221, 3.781, 3.589)
O14: at (3.796, 4.689, 3.008)
O15: at (3.061, 3.715, 4.799)
C16: at (2.869, 2.721, 1.400)
C17: at (2.358, 1.679, 0.638)
H18: at (-1.651, -3.391, -3.899)
H19: at (-0.402, -2.506, -3.018)
H20: at (-1.604, -1.462, -4.139)
H21: at (-2.236, -3.228, -1.488)
H22: at (-4.516, -2.265, -1.738)
H23: at (-4.087, -3.211, -3.164)
H24: at (-4.018, -1.452, -3.222)
H25: at (-2.148, -0.220, -1.943)
H26: at (-2.774, -1.005, -0.494)
H27: at (-0.534, 1.493, 0.702)
H28: at (1.073, -1.417, 0.956)
H29: at (1.711, -0.659, -0.484)
H30: at (0.965, -0.190, 3.091)
H31: at (1.881, 1.669, 4.473)
H32: at (3.403, 3.545, 0.954)
H33: at (2.493, 1.689, -0.436)

Relaxed:
C1: at (-1.443, -2.483, -3.334)
C2: at (-2.381, -2.363, -2.140)
C3: at (-3.836, -2.322, -2.588)
C4: at (-2.082, -1.121, -1.329)
O5: at (-0.749, -1.238, -0.811)
C6: at (-0.313, -0.200, -0.078)
N7: at (-1.036, 0.820, 0.133)
C8: at (1.095, -0.481, 0.398)
C9: at (1.673, 0.621, 1.236)
C10: at (1.499, 0.624, 2.620)
C11: at (2.003, 1.654, 3.401)
C12: at (2.681, 2.685, 2.772)
N13: at (3.221, 3.781, 3.589)
O14: at (3.796, 4.689, 3.008)
O15: at (3.061, 3.715, 4.799)
C16: at (2.869, 2.721, 1.400)
C17: at (2.358, 1.679, 0.638)
H18: at (-1.651, -3.391, -3.899)
H19: at (-0.402, -2.506, -3.018)
H20: at (-1.577, -1.632, -4.004)
H21: at (-2.236, -3.228, -1.488)
H22: at (-4.516, -2.265, -1.738)
H23: at (-4.087, -3.211, -3.164)
H24: at (-4.018, -1.452, -3.222)
H25: at (-2.148, -0.220, -1.943)
H26: at (-2.774, -1.005, -0.494)
H27: at (-0.534, 1.493, 0.702)
H28: at (1.073, -1.417, 0.956)
H29: at (1.711, -0.659, -0.484)
H30: at (0.965, -0.190, 3.091)
H31: at (1.881, 1.669, 4.473)
H32: at (3.403, 3.545, 0.954)
H33: at (2.493, 1.689, -0.436)

C=C(C)[C@H]1C(=O)OC[C@H]1[C@@H]1CO1

4.121 eV higher:
C1: at (-1.801, -1.574, -0.505)
C2: at (-1.585, -0.441, 0.167)
C3: at (-2.607, 0.763, -0.147)
C4: at (-0.459, 0.068, 0.887)
C5: at (0.504, -1.153, 1.536)
O6: at (0.169, -2.199, 1.884)
O7: at (1.734, -0.583, 1.608)
C8: at (1.867, 0.869, 1.139)
C9: at (0.703, 0.965, 0.244)
C10: at (0.779, 0.513, -1.169)
C11: at (1.906, -0.408, -1.702)
O12: at (2.087, 1.002, -1.725)
H13: at (-0.942, -2.295, -0.288)
H14: at (-2.654, -1.934, -1.082)
H15: at (-1.873, 1.500, -0.550)
H16: at (-3.433, 0.325, -0.783)
H17: at (-2.970, 1.014, 0.719)
H18: at (-0.741, 0.415, 1.776)
H19: at (1.830, 1.341, 1.981)
H20: at (2.814, 0.781, 0.704)
H21: at (0.189, 2.145, 0.345)
H22: at (-0.059, 0.700, -1.870)
H23: at (1.673, -0.940, -2.430)
H24: at (2.467, -0.879, -0.839)

Relaxed:
C1: at (-1.710, -1.639, -0.385)
C2: at (-1.560, -0.406, 0.099)
C3: at (-2.546, 0.689, -0.185)
C4: at (-0.393, 0.021, 0.947)
C5: at (0.503, -1.074, 1.513)
O6: at (0.208, -2.176, 1.870)
O7: at (1.771, -0.606, 1.612)
C8: at (1.845, 0.752, 1.144)
C9: at (0.623, 0.953, 0.261)
C10: at (0.865, 0.563, -1.176)
C11: at (1.884, -0.402, -1.584)
O12: at (2.091, 1.009, -1.755)
H13: at (-1.018, -2.433, -0.154)
H14: at (-2.562, -1.875, -1.008)
H15: at (-2.066, 1.544, -0.668)
H16: at (-3.347, 0.338, -0.830)
H17: at (-2.986, 1.056, 0.744)
H18: at (-0.782, 0.549, 1.828)
H19: at (1.828, 1.416, 2.007)
H20: at (2.782, 0.874, 0.608)
H21: at (0.300, 1.994, 0.285)
H22: at (0.009, 0.678, -1.830)
H23: at (1.747, -0.954, -2.504)
H24: at (2.512, -0.870, -0.837)

C#CC/C(CSC)=N/O

4.428 eV higher:
C1: at (3.362, -0.226, 1.686)
C2: at (2.209, -0.723, 1.183)
C3: at (1.051, -1.169, 0.819)
C4: at (0.312, -0.405, -0.306)
C5: at (-0.042, 1.179, -0.104)
S6: at (-1.451, 1.112, 0.914)
C7: at (-2.618, 0.625, -0.180)
N8: at (0.292, -0.954, -1.454)
O9: at (-0.340, -0.113, -2.282)
H10: at (4.275, 0.161, 1.940)
H11: at (0.287, -1.215, 1.500)
H12: at (0.962, -2.196, 0.291)
H13: at (-0.186, 1.489, -0.929)
H14: at (0.825, 1.684, 0.624)
H15: at (-2.433, -0.554, -0.531)
H16: at (-2.557, 1.168, -1.107)
H17: at (-3.494, 0.677, 0.434)
H18: at (-0.428, -0.593, -3.063)

Relaxed:
C1: at (3.308, -0.203, 1.645)
C2: at (2.252, -0.654, 1.279)
C3: at (0.963, -1.173, 0.821)
C4: at (0.392, -0.341, -0.296)
C5: at (0.059, 1.091, -0.027)
S6: at (-1.425, 1.230, 1.004)
C7: at (-2.643, 0.558, -0.140)
N8: at (0.199, -0.958, -1.399)
O9: at (-0.360, -0.123, -2.382)
H10: at (4.242, 0.183, 1.970)
H11: at (0.261, -1.169, 1.657)
H12: at (1.072, -2.198, 0.470)
H13: at (-0.076, 1.646, -0.951)
H14: at (0.860, 1.546, 0.554)
H15: at (-2.402, -0.469, -0.407)
H16: at (-2.701, 1.167, -1.038)
H17: at (-3.599, 0.580, 0.378)
H18: at (-0.401, -0.712, -3.139)

C=C[C@H](Cl)O/C=C/c1ccc(N)cc1

Relaxed:
C1: at (0.050, 1.879, -5.096)
C2: at (0.826, 0.980, -4.497)
C3: at (0.896, 0.861, -3.017)
Cl4: at (2.563, 1.347, -2.481)
O5: at (0.635, -0.453, -2.665)
C6: at (0.311, -0.716, -1.361)
C7: at (0.348, 0.133, -0.329)
C8: at (-0.068, -0.232, 1.029)
C9: at (-0.983, -1.253, 1.302)
C10: at (-1.326, -1.583, 2.604)
C11: at (-0.774, -0.892, 3.685)
N12: at (-1.171, -1.183, 4.992)
C13: at (0.121, 0.144, 3.423)
C14: at (0.464, 0.465, 2.118)
H15: at (-0.564, 2.561, -4.523)
H16: at (0.012, 1.957, -6.172)
H17: at (1.447, 0.292, -5.055)
H18: at (0.219, 1.548, -2.513)
H19: at (0.013, -1.749, -1.261)
H20: at (0.744, 1.131, -0.458)
H21: at (-1.451, -1.788, 0.487)
H22: at (-2.044, -2.372, 2.787)
H23: at (-0.499, -0.920, 5.694)
H24: at (-1.487, -2.128, 5.127)
H25: at (0.550, 0.702, 4.245)
H26: at (1.168, 1.267, 1.937)

0.471 eV higher:
C1: at (0.047, 1.869, -5.106)
C2: at (0.803, 0.998, -4.492)
C3: at (0.913, 0.843, -3.025)
Cl4: at (2.548, 1.337, -2.454)
O5: at (0.592, -0.444, -2.655)
C6: at (0.300, -0.714, -1.384)
C7: at (0.322, 0.108, -0.346)
C8: at (-0.050, -0.217, 0.990)
C9: at (-0.957, -1.307, 1.325)
C10: at (-1.320, -1.574, 2.597)
C11: at (-0.772, -0.886, 3.718)
N12: at (-1.199, -1.192, 4.985)
C13: at (0.156, 0.117, 3.416)
C14: at (0.452, 0.453, 2.117)
H15: at (-0.575, 2.574, -4.537)
H16: at (0.010, 1.958, -6.208)
H17: at (1.429, 0.292, -5.068)
H18: at (0.212, 1.546, -2.525)
H19: at (0.010, -1.742, -1.234)
H20: at (0.744, 1.143, -0.469)
H21: at (-1.455, -1.781, 0.515)
H22: at (-2.029, -2.382, 2.804)
H23: at (-0.481, -0.925, 5.717)
H24: at (-1.506, -2.113, 5.133)
H25: at (0.575, 0.686, 4.207)
H26: at (1.168, 1.279, 1.939)

CP(C)c1cc(O)no1

0.148 eV higher:
C1: at (-0.087, -2.181, -0.950)
P2: at (1.131, -1.095, -0.089)
C3: at (1.765, -0.189, -1.570)
C4: at (-0.013, 0.168, 0.533)
C5: at (-0.161, 0.700, 1.792)
C6: at (-1.226, 1.647, 1.631)
O7: at (-1.668, 2.409, 2.605)
N8: at (-1.707, 1.654, 0.419)
O9: at (-0.927, 0.721, -0.330)
H10: at (-0.664, -2.732, -0.226)
H11: at (-0.742, -1.604, -1.606)
H12: at (0.451, -2.947, -1.562)
H13: at (2.419, 0.648, -1.215)
H14: at (2.401, -0.832, -2.160)
H15: at (0.987, 0.187, -2.212)
H16: at (0.450, 0.424, 2.634)
H17: at (-2.399, 2.919, 2.205)

Relaxed:
C1: at (-0.090, -2.176, -0.957)
P2: at (1.128, -1.096, -0.106)
C3: at (1.778, -0.179, -1.559)
C4: at (-0.013, 0.168, 0.531)
C5: at (-0.143, 0.694, 1.776)
C6: at (-1.201, 1.626, 1.630)
O7: at (-1.691, 2.399, 2.610)
N8: at (-1.674, 1.670, 0.414)
O9: at (-0.918, 0.737, -0.301)
H10: at (-0.682, -2.713, -0.219)
H11: at (-0.752, -1.607, -1.609)
H12: at (0.459, -2.905, -1.551)
H13: at (2.400, 0.648, -1.221)
H14: at (2.401, -0.859, -2.140)
H15: at (0.978, 0.205, -2.190)
H16: at (0.421, 0.458, 2.659)
H17: at (-2.403, 2.928, 2.236)

COC(=O)[C@H]1CC[C@H](c2ccc(C#N)cc2)C1=O

2.334 eV higher:
C1: at (-3.377, 3.636, -1.771)
O2: at (-3.031, 2.324, -1.430)
C3: at (-1.894, 1.898, -1.857)
O4: at (-1.089, 2.599, -2.576)
C5: at (-1.475, 0.517, -1.431)
C6: at (-0.662, -0.332, -2.398)
C7: at (0.167, -1.232, -1.570)
C8: at (0.614, -0.244, -0.422)
C9: at (1.154, -0.811, 0.834)
C10: at (1.766, -0.046, 1.820)
C11: at (2.258, -0.470, 2.957)
C12: at (2.397, -1.953, 3.150)
C13: at (2.971, -2.436, 4.405)
N14: at (3.395, -2.853, 5.418)
C15: at (1.839, -2.767, 2.247)
C16: at (1.333, -2.176, 0.988)
C17: at (-0.430, 0.563, -0.239)
O18: at (-0.680, 1.264, 0.774)
H19: at (-2.695, 4.357, -1.313)
H20: at (-4.421, 3.835, -1.375)
H21: at (-3.363, 3.737, -2.804)
H22: at (-2.476, 0.044, -1.081)
H23: at (-0.097, 0.309, -2.985)
H24: at (-1.361, -0.885, -3.068)
H25: at (-0.458, -2.020, -1.087)
H26: at (0.966, -1.718, -2.047)
H27: at (1.463, 0.352, -0.826)
H28: at (1.695, 1.055, 1.684)
H29: at (2.673, 0.130, 3.674)
H30: at (1.898, -3.880, 2.354)
H31: at (0.868, -2.897, 0.275)

Relaxed:
C1: at (-3.366, 3.661, -1.781)
O2: at (-3.024, 2.311, -1.436)
C3: at (-1.833, 1.912, -1.887)
O4: at (-1.105, 2.585, -2.571)
C5: at (-1.491, 0.526, -1.405)
C6: at (-0.719, -0.328, -2.407)
C7: at (0.144, -1.236, -1.526)
C8: at (0.652, -0.293, -0.439)
C9: at (1.248, -0.875, 0.811)
C10: at (1.766, -0.016, 1.785)
C11: at (2.316, -0.517, 2.954)
C12: at (2.358, -1.897, 3.164)
C13: at (2.930, -2.422, 4.369)
N14: at (3.394, -2.847, 5.342)
C15: at (1.850, -2.764, 2.198)
C16: at (1.299, -2.250, 1.032)
C17: at (-0.552, 0.625, -0.189)
O18: at (-0.740, 1.314, 0.777)
H19: at (-2.634, 4.347, -1.364)
H20: at (-4.344, 3.832, -1.348)
H21: at (-3.394, 3.777, -2.861)
H22: at (-2.398, 0.029, -1.057)
H23: at (-0.088, 0.325, -3.010)
H24: at (-1.374, -0.883, -3.073)
H25: at (-0.478, -2.016, -1.083)
H26: at (0.949, -1.718, -2.076)
H27: at (1.389, 0.377, -0.898)
H28: at (1.728, 1.052, 1.628)
H29: at (2.713, 0.151, 3.703)
H30: at (1.890, -3.831, 2.362)
H31: at (0.917, -2.936, 0.289)